## Computed conformers (gas phase, atoms numbered as in the SMILES, hydrogens last, machine-learned potential, ±0.1 kcal/mol)

### NC(=O)c1ccnc([N+](=O)[O-])c1

conformer,shape,relative energy (kcal/mol)
1,H13-N1-C2-O3 165°; N1-C2-C4-C5 162°; N7-C8-N9-O10 -173°,0.00
2,H13-N1-C2-O3 -8°; N1-C2-C4-C5 23°; N7-C8-N9-O10 6°,0.96

### Cc1ccc([C@@H]2CC[C@@H]2[N+](=O)[O-])cc1

conformer,shape,relative energy (kcal/mol)
1,C4-C5-C6-C7 -157°; C8-C9-N10-O11 -20°,0.00
2,C4-C5-C6-C7 -166°; C8-C9-N10-O11 -1°,0.22

### Cc1ccc([C@@H]2CC[C@H]2[N+](=O)[O-])cc1

conformer,shape,relative energy (kcal/mol)
1,C4-C5-C6-C7 47°; C8-C9-N10-O11 -128°,0.00
2,C4-C5-C6-C7 33°; C8-C9-N10-O11 -138°,2.21
3,C4-C5-C6-C7 30°; C8-C9-N10-O11 -148°,2.22

### COCS(=O)(=O)NC[N+](=O)[O-]

conformer,shape,relative energy (kcal/mol)
1,C1-O2-C3-S4 91°; O2-C3-S4-O5 176°; C3-S4-N7-C8 -68°; S4-N7-C8-N9 91°; N7-C8-N9-O10 19°,0.00
2,C1-O2-C3-S4 -167°; O2-C3-S4-O5 -50°; C3-S4-N7-C8 -66°; S4-N7-C8-N9 91°; N7-C8-N9-O10 18°,0.69
3,C1-O2-C3-S4 92°; O2-C3-S4-O5 171°; C3-S4-N7-C8 96°; S4-N7-C8-N9 -87°; N7-C8-N9-O10 -177°,1.32
4,C1-O2-C3-S4 90°; O2-C3-S4-O5 173°; C3-S4-N7-C8 -99°; S4-N7-C8-N9 -78°; N7-C8-N9-O10 165°,1.83

### CC[P@@H]CCl

conformer,shape,relative energy (kcal/mol)
1,C1-C2-P3-C4 69°; C2-P3-C4-Cl5 47°,0.00
2,C1-C2-P3-C4 -46°; C2-P3-C4-Cl5 -67°,1.11
3,C1-C2-P3-C4 -171°; C2-P3-C4-Cl5 -76°,1.49
4,C1-C2-P3-C4 -169°; C2-P3-C4-Cl5 168°,2.15
5,C1-C2-P3-C4 80°; C2-P3-C4-Cl5 -89°,2.18